**Geometry, calculated (gas phase, Å, at the energy minimum)**

**COC(=O)c1cncc(C(C)C)c1, C10H13NO2**

Rotational constants (GHz): 1.542, 0.445, 0.374

26
COC(=O)c1cncc(C(C)C)c1 C10H13NO2
H -0.501 -2.312 -3.489
C 0.416 -0.641 -2.464
H -1.533 0.033 4.737
H -0.929 1.641 5.227
C -0.723 0.751 4.645
C -0.349 0.225 2.407
N -0.298 2.546 -0.550
H -0.737 -2.328 -1.743
C 0.026 -0.171 -0.003
C 1.777 -1.316 -2.305
H -1.663 -1.209 -2.743
O -0.221 -0.935 2.713
H 0.029 2.059 -2.518
H -0.601 2.808 1.470
C -0.690 -1.682 -2.620
H 0.205 0.286 4.968
H 1.791 -1.949 -1.417
O -0.608 1.199 3.290
C -0.240 0.735 1.017
H 0.441 -0.030 -3.371
H 1.994 -1.945 -3.167
C -0.394 2.083 0.696
C -0.043 1.657 -1.514
H 2.574 -0.580 -2.206
H 0.145 -1.216 0.248
C 0.131 0.288 -1.311

**COC(=O)c1cncc(CO)c1, C8H9NO3**

Rotational constants (GHz): 1.904, 0.530, 0.426

21
COC(=O)c1cncc(CO)c1 C8H9NO3
C 0.575 -0.815 2.225
H 0.579 2.229 1.102
C -0.112 1.225 -1.371
H -1.831 -3.099 1.256
H 0.751 -1.313 3.172
H -0.260 -1.407 -0.993
O -1.155 -3.518 0.720
H 0.307 -3.400 2.197
H -0.053 4.333 -2.168
O -0.407 0.688 -2.409
C -0.208 3.295 -2.436
C 0.110 -3.064 1.176
N 0.699 0.516 2.235
H -1.224 3.132 -2.783
C 0.135 0.498 -0.098
H 0.838 -3.541 0.522
C 0.015 -0.884 -0.087
C 0.480 1.153 1.086
H 0.488 2.988 -3.212
O 0.029 2.551 -1.235
C 0.243 -1.568 1.102

**COC(=O)c1cncc(Cc2ccccc2)c1, C14H13NO2**

Rotational constants (GHz): 0.820, 0.251, 0.214

30
COC(=O)c1cncc(Cc2ccccc2)c1 C14H13NO2
H -2.138 -5.128 -0.816
C 1.084 1.862 1.141
H -3.036 -1.074 -2.199
H -0.195 -0.928 0.994
C -1.855 -4.642 -1.745
H 3.268 3.203 -1.087
C 2.915 2.633 -0.239
C -1.345 -2.636 -0.677
H -2.490 -4.969 -2.560
C -0.901 -0.429 0.342
H 4.879 1.985 0.346
C 1.557 2.587 0.047
C -2.489 -0.519 -1.451
O -2.057 -3.228 -1.646
H -0.556 1.407 2.430
H -0.812 -4.859 -1.957
H 0.855 3.115 -0.587
C -1.129 0.939 0.427
H 4.056 0.687 2.286
H -0.820 2.805 1.402
C -2.050 1.486 -0.464
C -0.397 1.799 1.424
C 1.997 1.180 1.940
H 1.642 0.617 2.794
O -0.591 -3.230 0.054
C -1.591 -1.173 -0.606
C 3.359 1.220 1.655
H -2.261 2.549 -0.428
C 3.821 1.948 0.567
N -2.721 0.791 -1.387